**Calculated conformers (gas phase, atoms numbered as in the SMILES, hydrogens last, from a machine-learned potential, ±0.004 eV)**

CP(C)[C@H]1CC[C@@]2(CCc3ccncc3)CCNC[C@H]12

{"conformer": "1", "shape": "C1-P2-C4-C5 164°; C6-C7-C8-C9 78°; C7-C8-C9-C10 -173°; C8-C9-C10-C11 92°; C6 on C7 equatorial; C8 on C7 axial; C4 on C20 equatorial", "relative_energy_ev": 0.000}
{"conformer": "2", "shape": "C1-P2-C4-C5 51°; C6-C7-C8-C9 78°; C7-C8-C9-C10 -171°; C8-C9-C10-C11 -98°; C6 on C7 equatorial; C8 on C7 axial; C4 on C20 equatorial", "relative_energy_ev": 0.007}
{"conformer": "3", "shape": "C1-P2-C4-C5 162°; C6-C7-C8-C9 84°; C7-C8-C9-C10 -67°; C8-C9-C10-C11 -66°; C6 on C7 equatorial; C8 on C7 axial; C4 on C20 equatorial", "relative_energy_ev": 0.048}
{"conformer": "4", "shape": "C1-P2-C4-C5 50°; C6-C7-C8-C9 80°; C7-C8-C9-C10 -170°; C8-C9-C10-C11 172°; C6 on C7 equatorial; C8 on C7 axial; C4 on C20 equatorial", "relative_energy_ev": 0.055}
{"conformer": "5", "shape": "C1-P2-C4-C5 55°; C6-C7-C8-C9 52°; C7-C8-C9-C10 66°; C8-C9-C10-C11 -115°; C6 on C7 equatorial; C8 on C7 axial; C4 on C20 equatorial", "relative_energy_ev": 0.063}

CP(C)[C@H]1CC[C@@]2(CCc3ccncc3)CCNC[C@@H]12

{"conformer": "1", "shape": "C1-P2-C4-C5 171°; C6-C7-C8-C9 75°; C7-C8-C9-C10 -172°; C8-C9-C10-C11 89°; C6 on C7 axial; C8 on C7 equatorial; C4 on C20 equatorial", "relative_energy_ev": 0.000}
{"conformer": "2", "shape": "C1-P2-C4-C5 70°; C6-C7-C8-C9 -156°; C7-C8-C9-C10 -68°; C8-C9-C10-C11 -70°; C6 on C7 axial; C8 on C7 equatorial; C4 on C20 equatorial", "relative_energy_ev": 0.002}
{"conformer": "3", "shape": "C1-P2-C4-C5 170°; C6-C7-C8-C9 178°; C7-C8-C9-C10 67°; C8-C9-C10-C11 63°; C6 on C7 axial; C8 on C7 equatorial; C4 on C20 equatorial", "relative_energy_ev": 0.020}
{"conformer": "4", "shape": "C1-P2-C4-C5 170°; C6-C7-C8-C9 79°; C7-C8-C9-C10 -69°; C8-C9-C10-C11 116°; C6 on C7 axial; C8 on C7 equatorial; C4 on C20 equatorial", "relative_energy_ev": 0.042}
{"conformer": "5", "shape": "C1-P2-C4-C5 -41°; C6-C7-C8-C9 73°; C7-C8-C9-C10 -175°; C8-C9-C10-C11 -92°; C6 on C7 axial; C8 on C7 equatorial; C4 on C20 equatorial", "relative_energy_ev": 0.048}

CP(C)[C@H]1CC[C@]2(OCc3nnsn3)N[C@H]12

{"conformer": "1", "shape": "C1-P2-C4-C5 78°; C6-C7-O8-C9 -67°; C7-O8-C9-C10 -60°; O8-C9-C10-N11 96°", "relative_energy_ev": 0.000}
{"conformer": "2", "shape": "C1-P2-C4-C5 79°; C6-C7-O8-C9 -93°; C7-O8-C9-C10 72°; O8-C9-C10-N11 -102°", "relative_energy_ev": 0.021}
{"conformer": "3", "shape": "C1-P2-C4-C5 78°; C6-C7-O8-C9 -70°; C7-O8-C9-C10 -64°; O8-C9-C10-N11 -72°", "relative_energy_ev": 0.029}
{"conformer": "4", "shape": "C1-P2-C4-C5 59°; C6-C7-O8-C9 -90°; C7-O8-C9-C10 70°; O8-C9-C10-N11 -112°", "relative_energy_ev": 0.036}
{"conformer": "5", "shape": "C1-P2-C4-C5 80°; C6-C7-O8-C9 -83°; C7-O8-C9-C10 176°; O8-C9-C10-N11 -87°", "relative_energy_ev": 0.069}

CP(C)[C@H]1CC[C@]23NC[C@H](CS(N)(=O)=O)[C@H]2NN[C@H]3S1

{"conformer": "1", "shape": "C1-P2-C4-C5 -180°; C9-C10-C11-S12 -176°; C10-C11-S12-N13 -42°; C11-S12-N13-H38 -72°; P2 on C4 equatorial; N8 on C7 axial; C16 on C7 equatorial; N18 on C19 equatorial", "relative_energy_ev": 0.000}
{"conformer": "2", "shape": "C1-P2-C4-C5 169°; C9-C10-C11-S12 -177°; C10-C11-S12-N13 -47°; C11-S12-N13-H38 -148°; P2 on C4 equatorial; N8 on C7 axial; C16 on C7 equatorial; N18 on C19 equatorial", "relative_energy_ev": 0.020}
{"conformer": "3", "shape": "C1-P2-C4-C5 -178°; C9-C10-C11-S12 -52°; C10-C11-S12-N13 -169°; C11-S12-N13-H38 113°; P2 on C4 equatorial; N8 on C7 axial; C16 on C7 equatorial; N18 on C19 equatorial", "relative_energy_ev": 0.123}
{"conformer": "4", "shape": "C1-P2-C4-C5 170°; C9-C10-C11-S12 64°; C10-C11-S12-N13 59°; C11-S12-N13-H38 114°; P2 on C4 equatorial; N8 on C7 axial; C16 on C7 equatorial; N18 on C19 equatorial", "relative_energy_ev": 0.139}
{"conformer": "5", "shape": "C1-P2-C4-C5 -77°; C9-C10-C11-S12 -52°; C10-C11-S12-N13 81°; C11-S12-N13-H38 -123°; P2 on C4 equatorial; N8 on C7 axial; C16 on C7 equatorial; N18 on C19 equatorial", "relative_energy_ev": 0.156}

CP(C)[C@H]1CC[C@]23NC[C@H](CS(N)(=O)=O)[C@@H]2NN[C@H]3S1

{"conformer": "1", "shape": "C1-P2-C4-C5 171°; C9-C10-C11-S12 -161°; C10-C11-S12-N13 -40°; C11-S12-N13-H38 -139°; P2 on C4 equatorial; N8 on C7 axial; C16 on C7 equatorial; N18 on C19 equatorial; hydrogen bond N17-H···O14 2.15 Å", "relative_energy_ev": 0.000}
{"conformer": "2", "shape": "C1-P2-C4-C5 52°; C9-C10-C11-S12 -168°; C10-C11-S12-N13 86°; C11-S12-N13-H38 147°; P2 on C4 equatorial; N8 on C7 axial; C16 on C7 equatorial; N18 on C19 equatorial", "relative_energy_ev": 0.033}
{"conformer": "3", "shape": "C1-P2-C4-C5 71°; C9-C10-C11-S12 -161°; C10-C11-S12-N13 -39°; C11-S12-N13-H38 91°; hydrogen bond N17-H···O15 2.16 Å", "relative_energy_ev": 0.059}
{"conformer": "4", "shape": "C1-P2-C4-C5 -178°; C9-C10-C11-S12 -173°; C10-C11-S12-N13 -171°; C11-S12-N13-H38 114°; P2 on C4 equatorial; N8 on C7 axial; C16 on C7 equatorial; N18 on C19 equatorial; hydrogen bond N17-H···O14 2.28 Å", "relative_energy_ev": 0.084}
{"conformer": "5", "shape": "C1-P2-C4-C5 -77°; C9-C10-C11-S12 154°; C10-C11-S12-N13 172°; C11-S12-N13-H38 -113°; P2 on C4 equatorial; N8 on C7 axial; C16 on C7 equatorial; N18 on C19 equatorial", "relative_energy_ev": 0.092}

CP(C)[C@H]1CC[C@]23NC[C@@H](CS(N)(=O)=O)[C@H]2NN[C@@H]3S1

{"conformer": "1", "shape": "C1-P2-C4-C5 -80°; C9-C10-C11-S12 -173°; C10-C11-S12-N13 178°; C11-S12-N13-H38 -119°", "relative_energy_ev": 0.000}
{"conformer": "2", "shape": "C1-P2-C4-C5 179°; C9-C10-C11-S12 -68°; C10-C11-S12-N13 75°; C11-S12-N13-H38 -125°", "relative_energy_ev": 0.010}
{"conformer": "3", "shape": "C1-P2-C4-C5 165°; C9-C10-C11-S12 -70°; C10-C11-S12-N13 -61°; C11-S12-N13-H38 -115°", "relative_energy_ev": 0.024}
{"conformer": "4", "shape": "C1-P2-C4-C5 165°; C9-C10-C11-S12 -70°; C10-C11-S12-N13 73°; C11-S12-N13-H38 -123°", "relative_energy_ev": 0.041}
{"conformer": "5", "shape": "C1-P2-C4-C5 -173°; C9-C10-C11-S12 -176°; C10-C11-S12-N13 61°; C11-S12-N13-H38 -121°; P2 on C4 equatorial; N8 on C7 axial; C16 on C7 equatorial; N18 on C19 axial", "relative_energy_ev": 0.079}